A relaxed molecule, calculated positions (Å). Atoms in the order of the SMILES, hydrogens last

# C[Si](C)(C)c1cccc(-c2ccccc2)c1

atom  x (Å)  y (Å)  z (Å)
C1    -2.50  3.55   0.31
Si2   -0.89  2.62   0.50
C3    -0.39  2.57   2.30
C4    0.45   3.44   -0.50
C5    -1.11  0.86   -0.11
C6    -2.30  0.41   -0.69
C7    -2.42  -0.90  -1.14
C8    -1.36  -1.78  -1.03
C9    -0.15  -1.36  -0.47
C10   1.00   -2.29  -0.35
C11   1.29   -3.19  -1.38
C12   2.38   -4.05  -1.28
C13   3.18   -4.04  -0.15
C14   2.89   -3.16  0.89
C15   1.81   -2.29  0.78
C16   -0.05  -0.05  -0.01
H17   -3.30  3.09   0.89
H18   -2.38  4.58   0.66
H19   -2.82  3.58   -0.73
H20   -0.20  3.58   2.68
H21   -1.16  2.12   2.91
H22   0.53   1.99   2.44
H23   0.19   3.48   -1.56
H24   1.39   2.90   -0.41
H25   0.63   4.46   -0.16
H26   -3.15  1.08   -0.78
H27   -3.36  -1.24  -1.58
H28   -1.46  -2.80  -1.37
H29   0.69   -3.19  -2.28
H30   2.60   -4.73  -2.10
H31   4.02   -4.72  -0.07
H32   3.50   -3.15  1.78
H33   1.58   -1.62  1.60
H34   0.90   0.28   0.41